Conformers of N[C@@H]1CC[C@H]1C/C=N/O (calculated, isolated molecules, atoms numbered as in the SMILES, hydrogens last, from a machine-learned potential, ±0.4 kJ/mol)

conformer: shape | ΔE (kJ/mol)
1: H10-N1-C2-C3 -78°; C4-C5-C6-C7 -71°; C5-C6-C7-N8 113°; C7-N8-O9-H21 -180° | 0.0
2: H10-N1-C2-C3 47°; C4-C5-C6-C7 173°; C5-C6-C7-N8 121°; C7-N8-O9-H21 180° | 0.5
3: H10-N1-C2-C3 50°; C4-C5-C6-C7 175°; C5-C6-C7-N8 -4°; C7-N8-O9-H21 -178° | 0.6
4: H10-N1-C2-C3 -75°; C4-C5-C6-C7 -72°; C5-C6-C7-N8 -3°; C7-N8-O9-H21 -180° | 1.1
5: H10-N1-C2-C3 -64°; C4-C5-C6-C7 172°; C5-C6-C7-N8 -108°; C7-N8-O9-H21 178° | 1.4